Enthalpies of isomers (computed, gas phase, 298.15 K)

C8H12O3 (±0.009 eV)

isomer: relative enthalpy (eV)
- O=C(O)C/C=C\OCC1CC1: 0.032
- O=C(O)C/C=C/OCC1CC1: 0.000

C11H10BF2N3O2 (±0.013 eV)

- OB(O)/C(=C(\c1ccn[nH]1)C(F)F)c1cccnc1: 0.083
- OB(O)/C(=C(/c1ccn[nH]1)C(F)F)c1cccnc1: 0.000

C8H13BrO (±0.009 eV)

- C=C[C@@H](CO)C[C@H](Br)C=C: 0.023
- C=C[C@@H](CO)C[C@@H](Br)C=C: 0.000

C10H8ClF3 (±0.01 eV)

- FC(F)(F)c1cccc(/C=C\CCl)c1: 0.057
- FC(F)(F)c1cccc(/C=C/CCl)c1: 0.000

C11H22N2S2 (±0.011 eV)

- CN([C@@H]1NCCCS1)[C@@H]1S[C@@H]1C(C)(C)C: 0.214
- CN([C@@H]1NCCCS1)[C@H]1S[C@H]1C(C)(C)C: 0.189
- CN([C@@H]1NCCCS1)[C@H]1S[C@@H]1C(C)(C)C: 0.015
- CN([C@@H]1NCCCS1)[C@@H]1S[C@H]1C(C)(C)C: 0.000

C8H16ClN (±0.009 eV)

- CN(C)[C@@H]1CCC[C@H](Cl)C1: 0.010
- CN(C)[C@@H]1CCC[C@@H](Cl)C1: 0.000

C10H8FNO3S (±0.03 eV)

- COc1onc2c(S)c(F)cc(C(C)=O)c12: 2.110
- NS(=O)(=O)c1ccc2c(O)cccc2c1F: 0.000

C9H17FN2OS (±0.03 eV)

- CN(C)[C@@H]1CSCN(/C=C\OCF)C1: 1.691
- CCO[C@@H]1C[C@@H]2[C@H](N1)[N@@]2[C@@](C)(F)CS: 0.994
- CO[C@@]1(NN)C[C@@H](F)[C@@H]2CCC[C@H]2S1: 0.859
- C[C@@]12SNC[C@@H]1C[C@@H](CN)[C@]2(F)CO: 0.000